Geometry, calculated (isolated molecules, Å, at the energy minimum):

30
C12H14O4
H 0.1882 -2.7632 0.4797
C 0.4398 -3.2822 -2.8615
C -1.4211 0.0991 0.2968
H 0.3695 -4.5981 -1.1652
O 1.3426 1.6391 1.5967
C 1.2316 1.8939 0.4258
H -0.4643 2.3097 3.4780
C 0.2330 -1.2127 -1.0019
H 2.4108 2.8588 -1.0620
H -1.8876 -0.8367 0.5970
H 0.5569 -0.3964 0.9540
O -1.1815 -0.4911 2.8435
H 0.5242 -4.0826 -3.5826
C 0.0559 -0.1309 0.0260
H 0.4955 -1.7290 -4.3411
H 0.3120 0.1029 -2.6924
O 0.6211 1.0935 -0.4721
H -2.2080 2.5055 3.2825
C 0.3519 -3.5719 -1.5038
C 0.3169 -0.9258 -2.3621
H 0.9110 3.6861 -0.6680
C 0.4242 -1.9590 -3.2874
C -1.3915 0.6621 2.5698
O -1.6072 1.0933 1.3056
C 0.2506 -2.5407 -0.5782
H 2.2708 3.7428 0.4798
C -1.4244 1.7987 3.5403
H -1.5643 1.4124 4.5437
H -1.9031 0.4913 -0.5958
C 1.7463 3.1313 -0.2452
SMILES: CC(=O)OC[C@H](OC(C)=O)c1ccccc1

26
C8H14O4
H 0.3050 -2.7629 2.1086
H 0.8663 0.1855 -0.9599
H 3.0720 -0.6913 1.0143
O -0.4477 -1.6735 -0.7595
C -0.3569 1.6002 0.1162
O -1.7870 1.0318 -1.6581
H -2.7814 -0.7634 -1.9001
H -0.9372 -3.4508 1.0242
H -0.4710 1.9460 1.1415
H -1.3242 -2.0935 2.1049
H 2.2911 2.0605 -0.0815
C 0.7784 0.5812 0.0518
H 1.9758 1.5022 1.5533
C 2.0929 1.1710 0.5194
O -2.4636 0.4799 0.4124
C -0.1873 -1.5637 0.4116
C -0.5550 -2.5450 1.4803
O 0.4695 -0.5106 0.9394
H -2.8644 0.4113 -3.2436
H 3.3859 -0.1312 -0.6278
C 3.2510 0.1920 0.4043
H -3.8303 0.6652 -1.7620
C -1.6574 0.9872 -0.3268
H -0.1073 2.4384 -0.5326
C -2.8975 0.2835 -2.1681
H 4.1803 0.6501 0.7377
SMILES: CC[C@H](CC(=O)OC)OC(C)=O

24
C7H13NO3
H 1.3658 -0.0117 3.4341
C 2.1136 0.2142 1.5816
O 3.2427 -0.1438 1.8591
C 1.7753 0.6460 0.1649
C -1.3116 1.1239 -2.1311
H -2.2070 -2.8081 1.1962
C -1.5586 -2.5031 0.3830
H 0.7505 0.5188 -2.3562
H -0.6923 -3.1555 0.3138
O -0.1322 -0.7576 -0.2465
O -1.5926 -0.3346 1.4176
C 0.1426 1.1286 -1.6851
H -2.1000 -2.5669 -0.5596
C -1.1209 -1.0870 0.5972
H 0.5429 2.1433 -1.7238
C 0.3248 0.6178 -0.2679
H 2.3750 0.0266 -0.5003
H -0.3065 1.1926 0.4090
H -1.7111 0.1110 -2.1471
H 2.1431 1.6696 0.0634
H -1.4115 1.5366 -3.1330
H -1.9281 1.7194 -1.4577
H 0.1610 0.3926 2.2716
N 1.1350 0.3273 2.5170
SMILES: CC[C@H](CC(N)=O)OC(C)=O

25
C7H15NO2
H -1.3220 2.8178 2.1397
H 0.5695 0.9545 -2.2049
H -0.8016 3.9614 0.8737
C -1.1513 -1.5072 0.8553
C 1.9146 0.1799 -0.8875
C -0.3441 -0.4573 0.1143
H -2.0028 -3.4724 0.5770
C -0.5847 3.0208 1.3664
H -0.3831 -3.3132 -0.0851
O -0.7544 2.0638 -0.8307
O -0.3794 0.7301 0.9492
H -0.8236 -0.2175 -0.8338
H 2.9376 -0.1871 -0.9705
H 1.9618 1.1180 -0.3204
C -0.5887 1.9120 0.3560
H 2.0610 0.8062 -2.8242
H -2.1284 -1.0774 1.0802
H 1.1231 -1.7824 -0.6677
H -1.7500 -2.5875 -0.9248
C 1.1048 -0.8464 -0.1090
H 0.3910 3.0664 1.8459
H -0.6668 -1.7133 1.8119
C -1.3282 -2.7933 0.0592
H 1.5662 -1.0230 0.8661
N 1.3797 0.3472 -2.2362
SMILES: CC[C@H](CCN)OC(C)=O

22
C6H13NO2
N 0.0296 -0.1607 -2.6833
O 0.0584 1.0525 -0.0818
H 0.3145 3.3555 1.1653
C -0.8768 1.6682 0.6642
O -1.7725 1.0937 1.2284
C 0.6180 -1.0183 1.0359
H 0.6325 -1.8271 -1.6056
C 0.4383 -2.5305 1.0841
H -0.6175 -2.7961 1.0277
H -0.6047 3.5405 -0.3204
H 1.6786 -0.7577 1.0362
H 0.1723 -0.5737 1.9254
H 0.9559 -3.0297 0.2666
C 0.6331 -0.7436 -1.4949
H 0.8316 -2.9322 2.0159
C -0.6445 3.1498 0.6939
C -0.0375 -0.3872 -0.1795
H -1.4421 3.6276 1.2510
H -1.0968 -0.6496 -0.2085
H -0.9169 -0.4980 -2.7993
H -0.0299 0.8430 -2.5742
H 1.6764 -0.4262 -1.4470
SMILES: CC[C@H](CN)OC(C)=O

32
C12H17NO2
H -1.0572 -3.6331 0.3307
H 2.7723 2.7298 4.1703
O 0.2495 0.8966 -3.3223
C -0.0362 -0.6483 -1.1594
H 0.6943 -1.8236 0.4439
H 0.9541 -0.2742 -1.4176
C 1.1395 1.6029 0.7544
H -0.9047 1.2897 -1.0252
H 0.6640 -2.6480 -1.1035
C -0.0197 0.8330 0.8629
H 1.6913 1.9220 5.1322
C -0.5116 -0.0352 -3.3983
C 0.3038 0.7993 3.2671
C -1.3210 -0.3917 -4.6101
N 2.2214 1.8941 4.2771
H -0.0282 0.4805 4.2469
H -1.8690 -2.7491 -0.9608
C 0.0929 -1.9847 -0.4524
H -1.1086 0.3133 -5.4055
H -1.7740 -2.0647 0.6614
H 2.7678 2.5637 1.7656
H 1.4693 1.9284 -0.2247
C -1.2307 -2.6422 -0.0853
C -0.7773 0.4275 -0.3704
H -2.3797 -0.3691 -4.3603
C 1.4588 1.5718 3.1493
C -0.4198 0.4388 2.1369
H -1.0786 -1.4029 -4.9296
H -1.7705 0.0633 -0.1066
O -0.7465 -0.8984 -2.3955
H -1.3166 -0.1568 2.2540
C 1.8709 1.9674 1.8751
SMILES: CC[C@H](Cc1ccc(N)cc1)OC(C)=O